Calculated forces (±0.009 eV/Å), one bond to hydrogen stretched or pressed. Atoms in the order of the SMILES, hydrogens last

molecule,bond,relaxed length (Å),length (Å),"force on H, away from its neighbour (eV/Å)",energy above the relaxed shape (eV)
C=C[C@@H](CCl)O/C=C/c1ccc(F)cc1,C15–H27,1.081,0.994,3.913,0.156